## Computed conformers (gas phase, atoms numbered as in the SMILES, hydrogens last, machine-learned potential, ±0.004 eV)

### CC(=O)N/C=N\CC(F)F

| conformer | shape | relative energy (eV) |
| --- | --- | --- |
| 1 | C1-C2-N4-C5 -173°; C2-N4-C5-N6 -175°; C5-N6-C7-C8 -91°; N6-C7-C8-F9 72° | 0.000 |
| 2 | C1-C2-N4-C5 179°; C2-N4-C5-N6 -180°; C5-N6-C7-C8 172°; N6-C7-C8-F9 171° | 0.043 |
| 3 | C1-C2-N4-C5 -1°; C2-N4-C5-N6 -180°; C5-N6-C7-C8 174°; N6-C7-C8-F9 -71° | 0.063 |
| 4 | C1-C2-N4-C5 -3°; C2-N4-C5-N6 174°; C5-N6-C7-C8 91°; N6-C7-C8-F9 172° | 0.065 |
| 5 | C1-C2-N4-C5 -171°; C2-N4-C5-N6 -174°; C5-N6-C7-C8 -88°; N6-C7-C8-F9 -50° | 0.096 |

### CC(C)C/C(Cc1ccccc1)=N/O

| conformer | shape | relative energy (eV) |
| --- | --- | --- |
| 1 | C1-C2-C4-C5 65°; C2-C4-C5-C6 66°; C4-C5-C6-C7 -89°; C5-C6-C7-C8 -53°; C5-N13-O14-H31 177° | 0.000 |
| 2 | C1-C2-C4-C5 179°; C2-C4-C5-C6 -60°; C4-C5-C6-C7 -64°; C5-C6-C7-C8 115°; C5-N13-O14-H31 179° | 0.004 |
| 3 | C1-C2-C4-C5 179°; C2-C4-C5-C6 -67°; C4-C5-C6-C7 -77°; C5-C6-C7-C8 -67°; C5-N13-O14-H31 178° | 0.006 |
| 4 | C1-C2-C4-C5 170°; C2-C4-C5-C6 161°; C4-C5-C6-C7 -79°; C5-C6-C7-C8 -60°; C5-N13-O14-H31 177° | 0.029 |
| 5 | C1-C2-C4-C5 174°; C2-C4-C5-C6 138°; C4-C5-C6-C7 -77°; C5-C6-C7-C8 -70°; C5-N13-O14-H31 178° | 0.036 |

### CC(C)C/C(Cc1ccccc1)=N\O

| conformer | shape | relative energy (eV) |
| --- | --- | --- |
| 1 | C1-C2-C4-C5 -178°; C2-C4-C5-C6 69°; C4-C5-C6-C7 60°; C5-C6-C7-C8 -115°; C5-N13-O14-H31 -178° | 0.000 |
| 2 | C1-C2-C4-C5 -60°; C2-C4-C5-C6 105°; C4-C5-C6-C7 64°; C5-C6-C7-C8 -119°; C5-N13-O14-H31 -178° | 0.000 |
| 3 | C1-C2-C4-C5 172°; C2-C4-C5-C6 -77°; C4-C5-C6-C7 -66°; C5-C6-C7-C8 -69°; C5-N13-O14-H31 179° | 0.001 |
| 4 | C1-C2-C4-C5 178°; C2-C4-C5-C6 -85°; C4-C5-C6-C7 67°; C5-C6-C7-C8 -116°; C5-N13-O14-H31 177° | 0.002 |

### NC(=O)/C=C/C=C/C=C/CCl

| conformer | shape | relative energy (eV) |
| --- | --- | --- |
| 1 | H12-N1-C2-O3 -3°; N1-C2-C4-C5 180°; C4-C5-C6-C7 180°; C6-C7-C8-C9 179°; C8-C9-C10-Cl11 -118° | 0.000 |
| 2 | H12-N1-C2-O3 2°; N1-C2-C4-C5 -179°; C4-C5-C6-C7 -180°; C6-C7-C8-C9 -179°; C8-C9-C10-Cl11 2° | 0.025 |
| 3 | H12-N1-C2-O3 -10°; N1-C2-C4-C5 20°; C4-C5-C6-C7 -179°; C6-C7-C8-C9 180°; C8-C9-C10-Cl11 -117° | 0.066 |
| 4 | H12-N1-C2-O3 -157°; N1-C2-C4-C5 20°; C4-C5-C6-C7 -179°; C6-C7-C8-C9 -180°; C8-C9-C10-Cl11 1° | 0.094 |

### NC(=O)/C=C/C=C/C=C\CCl

| conformer | shape | relative energy (eV) |
| --- | --- | --- |
| 1 | H12-N1-C2-O3 -177°; N1-C2-C4-C5 -180°; C4-C5-C6-C7 180°; C6-C7-C8-C9 178°; C8-C9-C10-Cl11 117° | 0.000 |
| 2 | H12-N1-C2-O3 10°; N1-C2-C4-C5 -21°; C4-C5-C6-C7 178°; C6-C7-C8-C9 178°; C8-C9-C10-Cl11 112° | 0.064 |
| 3 | H12-N1-C2-O3 -174°; N1-C2-C4-C5 -180°; C4-C5-C6-C7 -179°; C6-C7-C8-C9 39°; C8-C9-C10-Cl11 -101° | 0.082 |
| 4 | H12-N1-C2-O3 -175°; N1-C2-C4-C5 179°; C4-C5-C6-C7 -180°; C6-C7-C8-C9 40°; C8-C9-C10-Cl11 134° | 0.129 |
| 5 | H12-N1-C2-O3 -7°; N1-C2-C4-C5 -178°; C4-C5-C6-C7 28°; C6-C7-C8-C9 -179°; C8-C9-C10-Cl11 -108° | 0.131 |

### NC(=O)/C=C/C=C\C=C\CCl

| conformer | shape | relative energy (eV) |
| --- | --- | --- |
| 1 | H12-N1-C2-O3 177°; N1-C2-C4-C5 180°; C4-C5-C6-C7 -180°; C6-C7-C8-C9 178°; C8-C9-C10-Cl11 -119° | 0.000 |
| 2 | H12-N1-C2-O3 -2°; N1-C2-C4-C5 180°; C4-C5-C6-C7 180°; C6-C7-C8-C9 -180°; C8-C9-C10-Cl11 0° | 0.040 |
| 3 | H12-N1-C2-O3 -156°; N1-C2-C4-C5 22°; C4-C5-C6-C7 -178°; C6-C7-C8-C9 -179°; C8-C9-C10-Cl11 118° | 0.083 |
| 4 | H12-N1-C2-O3 -10°; N1-C2-C4-C5 19°; C4-C5-C6-C7 -179°; C6-C7-C8-C9 180°; C8-C9-C10-Cl11 -1° | 0.092 |
| 5 | H12-N1-C2-O3 -2°; N1-C2-C4-C5 -179°; C4-C5-C6-C7 173°; C6-C7-C8-C9 -41°; C8-C9-C10-Cl11 117° | 0.132 |